**Enthalpies of isomers (calculated, gas phase, 298.15 K, ±1.3 kJ/mol)**

C4H5N3S:

isomer: ΔH relative to the lowest isomer listed (kJ/mol)
Nc1ccc(S)nn1: 0.0
CSc1cnncn1: 45.0
CSc1nccnn1: 51.7
CSc1cncnn1: 53.6
C1Cc2[nH]nnc2S1: 57.3
CSc1ccnnn1: 113.3

C15H18O2:

O=C(O)C[C@@H]1C=CCC[C@H]1Cc1ccccc1: 0.0
O=C(O)C[C@@H]1C=CCC[C@@H]1Cc1ccccc1: 5.0